# Geometry and vibrations, computed (gas phase, Å, at the energy minimum)

## CC[C@H](O)C(=O)OCN, C5H11NO3

Vibrational wavenumbers, cm⁻¹: 52, 67, 116, 126, 182, 225, 234, 297, 355, 406, 431, 438, 500, 567, 649, 772, 789, 821, 869, 893, 925, 969, 1017, 1093, 1113, 1173, 1184, 1254, 1280, 1294, 1314, 1347, 1384, 1402, 1420, 1424, 1466, 1490, 1507, 1508, 1514, 1672, 1766, 3024, 3040, 3060, 3100, 3111, 3117, 3134, 3178, 3549, 3644, 3748
Zero-point energy: 448.7 kJ/mol
Entropy at 298.15 K (vibrations below 60 cm^-1 counted as 60): 415.3 J/(mol K)
Rotational constants (GHz): 2.946, 0.994, 0.872

20
C5H11NO3
H 1.0933 2.4218 -1.2092
H 0.8252 -2.6050 1.8848
O 1.2895 -0.3064 1.0854
H -1.5924 0.9445 -1.2237
C -0.8737 1.6378 -0.7866
H 0.8303 0.7911 -1.8301
H -1.3661 2.6053 -0.6893
H 0.0980 2.1682 -2.6428
H 1.0521 1.6622 1.5672
C 0.3597 1.7620 -1.6677
O -0.5211 -1.1291 0.0358
H -0.4651 -2.9968 -0.7017
H -0.6650 -3.2808 1.6459
N 0.2377 -3.1034 1.2340
O 0.2450 2.1180 1.2988
C 0.1482 -2.4352 -0.0065
C -0.5438 1.1673 0.6275
H -1.4772 1.0121 1.1776
C 0.1837 -0.1614 0.6128
H 1.1416 -2.2724 -0.4122

## CC(C)(C)[C@H](Cl)Cc1ccncc1, C11H16ClN

Vibrational wavenumbers, cm⁻¹: 27, 53, 57, 82, 184, 213, 228, 236, 263, 270, 296, 327, 356, 378, 385, 413, 444, 495, 542, 593, 678, 700, 754, 779, 818, 857, 883, 930, 952, 955, 961, 966, 981, 1002, 1009, 1034, 1050, 1083, 1091, 1109, 1181, 1211, 1238, 1248, 1254, 1272, 1288, 1304, 1328, 1367, 1385, 1403, 1405, 1433, 1446, 1483, 1486, 1494, 1496, 1512, 1516, 1528, 1532, 1612, 1650, 3029, 3033, 3038, 3060, 3069, 3102, 3106, 3108, 3115, 3121, 3124, 3135, 3166, 3173, 3183, 3198
Zero-point energy: 653.6 kJ/mol
Entropy at 298.15 K (vibrations below 60 cm^-1 counted as 60): 479.9 J/(mol K)
Rotational constants (GHz): 1.453, 0.386, 0.351

29
C11H16ClN
C -0.0919 0.5897 0.3092
H -0.7590 -4.4370 1.6256
H 2.8986 -1.5049 0.3063
C -1.2082 2.8155 0.5733
H -0.0922 3.3257 -1.8412
C 0.4751 -0.5184 -0.5758
C 0.7665 -1.7743 0.1951
H -0.8729 0.1768 0.9490
H 1.2104 2.8323 -0.7565
H -1.2913 -2.4101 0.3141
H -0.4112 3.2181 1.1938
C 0.0322 -3.7653 1.3179
C -0.6738 1.8027 -0.4386
H -1.9517 2.3565 1.2274
H -1.6859 3.6425 0.0474
H -1.5323 0.7073 -2.1319
C 0.3620 2.4725 -1.3368
C 2.0565 -2.1286 0.5719
H -2.3871 2.1778 -1.6908
H -2.5587 0.7377 -0.6902
C 2.2539 -3.2920 1.3066
H 3.2524 -3.5807 1.6084
C -0.2651 -2.6254 0.5835
H -0.2584 -0.7466 -1.3497
N 1.2696 -4.1108 1.6840
H 1.3791 -0.1602 -1.0665
C -1.8530 1.3171 -1.2887
H 0.7300 1.7921 -2.1047
Cl 1.2063 1.0900 1.4580

## N[C@H]1[C@@H](S)CS[C@@]1(N)O, C4H10N2OS2

Vibrational wavenumbers, cm⁻¹: 97, 126, 198, 226, 242, 264, 294, 323, 325, 345, 386, 418, 509, 560, 585, 638, 650, 734, 786, 856, 886, 891, 912, 966, 976, 1055, 1121, 1123, 1152, 1177, 1206, 1242, 1280, 1293, 1320, 1339, 1408, 1432, 1499, 1643, 1652, 2693, 3062, 3079, 3098, 3133, 3490, 3496, 3590, 3598, 3679
Zero-point energy: 401.0 kJ/mol
Entropy at 298.15 K (vibrations below 60 cm^-1 counted as 60): 403.8 J/(mol K)
Rotational constants (GHz): 1.917, 0.871, 0.786

19
C4H10N2OS2
C 0.7441 0.1471 -1.0789
S -0.8306 1.0365 -1.4789
H 1.7698 -1.3968 -1.8403
S -1.3240 -1.2068 2.2130
H 0.5777 -0.8573 -2.8224
N 0.8964 0.9934 1.1870
N 0.8141 -1.0577 -1.8602
H -1.3642 0.0361 2.7092
H 1.3278 -0.9657 0.6667
H 1.0172 0.7668 2.1638
H 1.9643 1.4866 -0.5133
H -2.6587 -0.2469 -0.5114
C 0.5963 -0.1985 0.4101
H 0.1517 1.6763 1.1074
C -0.8235 -0.7518 0.5377
O 1.8513 0.9588 -1.3186
C -1.7714 0.2485 -0.1278
H -0.8520 -1.6883 -0.0175
H -2.0860 1.0196 0.5745

## Nc1ccc(COC(=O)/C=C/CC(=O)O)cc1, C12H13NO4

Vibrational wavenumbers, cm⁻¹: 14, 23, 28, 43, 69, 84, 103, 141, 163, 236, 242, 283, 286, 292, 354, 377, 403, 417, 456, 491, 516, 524, 588, 624, 627, 652, 656, 719, 728, 740, 789, 830, 850, 854, 863, 884, 929, 953, 963, 980, 995, 1010, 1032, 1037, 1101, 1112, 1145, 1153, 1193, 1200, 1237, 1252, 1289, 1295, 1308, 1324, 1346, 1352, 1362, 1406, 1424, 1458, 1476, 1495, 1562, 1635, 1657, 1675, 1721, 1776, 1825, 3041, 3088, 3106, 3148, 3168, 3174, 3184, 3187, 3194, 3203, 3568, 3670, 3771
Zero-point energy: 622.8 kJ/mol
Entropy at 298.15 K (vibrations below 60 cm^-1 counted as 60): 547.9 J/(mol K)
Rotational constants (GHz): 0.806, 0.172, 0.155

30
C12H13NO4
H -0.2966 -5.3253 -1.8831
H 1.4880 5.1454 0.1125
C -0.4848 -3.9805 -0.3760
C 1.3899 4.2634 -0.5266
O 3.4841 3.1851 -1.0679
N -0.0028 -5.1651 -0.9342
H -1.7341 -0.2993 2.4773
H -3.1315 -1.8711 -0.5659
H 0.9896 -5.2953 -0.8323
H -3.1490 -0.3959 1.4012
H 1.7366 2.6969 1.0006
C 2.7144 4.0931 -1.2247
C -0.1574 2.4471 0.1739
O 2.9531 5.1207 -2.0654
C -0.3149 -2.2161 1.2669
C -1.5175 -1.6605 0.8313
H -0.9123 2.7554 -0.5362
C -0.4673 1.2785 1.0269
O 0.2473 0.8405 1.8953
C -1.6911 -3.4296 -0.8140
H 3.8170 4.9511 -2.4618
C 1.0151 3.0701 0.2848
H -2.2354 -3.9065 -1.6188
O -1.6678 0.7693 0.7063
H 0.6312 4.5033 -1.2706
C 0.1953 -3.3617 0.6749
H 1.1282 -3.7823 1.0273
H 0.2311 -1.7339 2.0655
C -2.0635 -0.4116 1.4475
C -2.1948 -2.2851 -0.2145

## N#Cc1ccc(CC(=O)C(=O)CCC(=O)O)cc1, C13H11NO4

Vibrational wavenumbers, cm⁻¹: 13, 25, 27, 42, 52, 62, 94, 123, 140, 179, 239, 245, 287, 297, 355, 373, 407, 418, 466, 481, 512, 536, 548, 556, 593, 608, 654, 655, 678, 718, 752, 768, 821, 840, 856, 866, 925, 964, 978, 988, 993, 1016, 1042, 1078, 1127, 1159, 1169, 1200, 1211, 1217, 1226, 1253, 1282, 1307, 1321, 1326, 1352, 1408, 1437, 1444, 1445, 1463, 1473, 1546, 1613, 1658, 1765, 1768, 1817, 2280, 3060, 3074, 3081, 3113, 3126, 3146, 3186, 3198, 3210, 3213, 3772
Zero-point energy: 572.5 kJ/mol
Entropy at 298.15 K (vibrations below 60 cm^-1 counted as 60): 559.5 J/(mol K)
Rotational constants (GHz): 0.909, 0.176, 0.162

29
C13H11NO4
H 0.7388 2.8412 -0.7757
H -1.9719 -1.7664 2.2889
H -0.5276 0.7719 3.2599
C 2.3286 0.7903 -1.5608
C 0.2899 1.4489 0.7430
C 0.2329 1.8809 -0.7041
H 2.8941 1.4943 -0.9650
C -3.0873 -0.1332 3.0356
O 1.1175 1.8464 1.5289
H 0.3040 -1.7268 -3.6783
C 0.8643 -1.0202 -3.0837
C -1.8223 -0.9463 2.9891
C 2.9401 -2.0511 -3.8774
C 2.2589 -1.0666 -3.0872
H -4.9330 -0.3153 3.2246
H -1.6791 -1.3889 3.9751
O -1.5736 0.0137 0.3984
H 4.0726 -0.2033 -2.3277
C 0.9340 0.8487 -1.5559
H -0.8707 -0.0399 -2.2957
C 2.9934 -0.1595 -2.3210
O -3.1457 1.0666 2.9660
N 3.4901 -2.8473 -4.5140
C 0.2094 -0.0685 -2.3151
C -0.6346 -0.0910 2.6043
C -0.7442 0.4032 1.1884
H 0.2996 -0.6511 2.6857
O -4.1739 -0.9108 3.1900
H -0.8041 1.9801 -1.0160